**Bonds broken and formed, computed (isolated molecules, 298.15 K, bond dissociation enthalpies in kJ/mol, ±1.9 kJ/mol)**

O=CCOCO + C (methane) -> COCC=O + CO (methanol): ΔH 62.7 kJ/mol
  broken: O-C in O=CCOCO 377.6, C-H in C (methane) 438.0
  formed: O-C in COCC=O 351.3, C-H in CO (methanol) 401.6

O=[N+]([O-])COCCO + F (hydrogen fluoride) -> O=[N+]([O-])CF + OCCO (ethylene glycol): ΔH 37.1 kJ/mol
  broken: C-O in O=[N+]([O-])COCCO 363.6, F-H in F (hydrogen fluoride) 570.3
  formed: C-F in O=[N+]([O-])CF 455.2, O-H in OCCO (ethylene glycol) 441.6